# Computed tautomers (isolated molecules, 298.15 K, from a machine-learned potential, ±0.016 eV)

| tautomer A | tautomer B | ΔH (A to B) (eV) | ΔG (A to B) (eV) | B at equilibrium (%) |
| --- | --- | --- | --- | --- |
| C=CCC=CC(C)=O | CC=CC=CC(C)=O | -0.318 | -0.314 | >99 |
| C=CCC=CC(C)=O | C=CC=CCC(C)=O | -0.100 | -0.100 | 98 |
| C=CCC=CC(C)=O | C=C(O)C=CC=CC | 0.132 | 0.160 | <1 |
| C=CCC=CC(C)=O | C=CC=CCC(=C)O | 0.386 | 0.411 | <1 |
| O=C(OCS)C(O)O | O=C(O)C(O)OCS | -0.044 | -0.039 | 82 |
| O=C(OCS)C(O)O | OC(O)=C(O)OCS | 1.259 | 1.257 | <1 |
| O=CC(O)C(=O)OCO | O=C(CO)C(=O)OCO | 0.036 | 0.030 | 24 |
| O=CC(O)C(=O)OCO | O=C(OCO)C(O)=CO | -0.059 | -0.031 | 77 |
| O=CC(O)C(=O)OCO | O=CC(O)=C(O)OCO | 0.409 | 0.425 | <1 |
| O=CC(O)C(=O)OCO | O=CC(=O)C(O)OCO | 0.752 | 0.729 | <1 |
| ON=CC1(S)CC1 | O=NCC1(S)CC1 | 0.685 | 0.676 | <1 |
| CC(=O)OC1C=C1 | C=C(O)OC1C=C1 | 1.076 | 1.109 | <1 |
| COCN=CC[N+](=O)[O-] | COCNC=C[N+](=O)[O-] | -0.301 | -0.262 | >99 |
| COCN=CC[N+](=O)[O-] | COCN=CC=[N+]([O-])O | 0.175 | 0.230 | <1 |
| COCN=CC[N+](=O)[O-] | COCNC=C=[N+]([O-])O | 1.671 | 1.672 | <1 |
| C#CCC(N)=O | C#CC=C(N)O | 0.677 | 0.699 | <1 |
| C#CCC(N)=O | C#CCC(=N)O | 0.511 | 0.533 | <1 |
| CP(C)C[N+](=O)[O-] | CP(C)C=[N+]([O-])O | 0.546 | 0.524 | <1 |